Computed electron affinities of radicals (isolated molecules, 298.15 K, ±0.6 kcal/mol)

radical: anion; electron affinity (kcal/mol)
[NH]c1csc(C2CC2)n1: [NH-]c1csc(C2CC2)n1; 33.7
CC(CO)c1ccc([NH])cc1: CC(CO)c1ccc([NH-])cc1; 42.0
CC(C[O])c1ccc(N)cc1: CC(C[O-])c1ccc(N)cc1; 46.7
[S]C1CCCC(Cc2ccccc2)C1: [S-]C1CCCC(Cc2ccccc2)C1; 51.0
CN(Cc1ccccc1)C(=O)[CH]C(N)=O: CN(Cc1ccccc1)C(=O)[CH-]C(N)=O; 60.5
COC(=O)C[Si](C)(C)c1cncc([O])c1O: COC(=O)C[Si](C)(C)c1cncc([O-])c1O; 66.4
COC(=O)[CH][Si](C)(C)c1cncc(O)c1O: COC(=O)[CH-][Si](C)(C)c1cncc(O)c1O; 70.2
CN(Cc1ccccc1)C(=O)CC([NH])=O: CN(Cc1ccccc1)C(=O)CC([NH-])=O; 72.8
COC(=O)C[Si](C)(C)c1cncc(O)c1[O]: COC(=O)C[Si](C)(C)c1cncc(O)c1[O-]; 75.4